## Calculated conformers (gas phase, atoms numbered as in the SMILES, hydrogens last, from a machine-learned potential, ±0.4 kJ/mol)

### COC(=O)[C@]12CCCCC[C@H]1CCCS2

conformer: shape | energy above the lowest (kJ/mol)
1: C1-O2-C3-O4 -1°; O2-C3-C5-C6 -73°; C3 on C5 axial; C6 on C5 equatorial; C10 on C11 axial | 0.00
2: C1-O2-C3-O4 1°; O2-C3-C5-C6 63°; C3 on C5 axial; C6 on C5 equatorial; C10 on C11 axial | 0.79
3: C1-O2-C3-O4 3°; O2-C3-C5-C6 -39°; C3 on C5 axial; C6 on C5 equatorial; C10 on C11 axial | 0.80
4: C1-O2-C3-O4 -1°; O2-C3-C5-C6 -159°; C3 on C5 axial; C6 on C5 equatorial; C10 on C11 axial | 3.55
5: C1-O2-C3-O4 0°; O2-C3-C5-C6 73°; C3 on C5 axial; C6 on C5 equatorial; C10 on C11 axial | 8.74

### COC(=O)[C@]12CCCCC[C@@H]1CCCS2

1: C1-O2-C3-O4 3°; O2-C3-C5-C6 -24°; C3 on C5 axial; C6 on C5 equatorial; C10 on C11 equatorial | 0.00
2: C1-O2-C3-O4 3°; O2-C3-C5-C6 -17°; C3 on C5 axial; C6 on C5 equatorial; C10 on C11 equatorial | 0.51
3: C1-O2-C3-O4 -1°; O2-C3-C5-C6 175°; C3 on C5 axial; C6 on C5 equatorial; C10 on C11 equatorial | 2.91
4: C1-O2-C3-O4 -2°; O2-C3-C5-C6 167°; C3 on C5 axial; C6 on C5 equatorial; C10 on C11 equatorial | 3.66
5: C1-O2-C3-O4 3°; O2-C3-C5-C6 -30°; C3 on C5 axial; C6 on C5 equatorial; C10 on C11 equatorial | 4.06